# Conformers, computed (isolated molecules, atoms numbered as in the SMILES, hydrogens last, machine-learned potential, ±0.1 kcal/mol)

## CC(=O)N[C@H]1Cc2cccc([Si](C)(C)C)c2CCS1

| conformer | shape | relative energy (kcal/mol) |
| --- | --- | --- |
| 1 | C1-C2-N4-C5 -177°; C2-N4-C5-C6 78°; C10-C11-Si12-C13 -5° | 0.00 |
| 2 | C1-C2-N4-C5 -179°; C2-N4-C5-C6 90°; C10-C11-Si12-C13 -114° | 1.19 |
| 3 | C1-C2-N4-C5 174°; C2-N4-C5-C6 76°; C10-C11-Si12-C13 -4° | 1.22 |
| 4 | C1-C2-N4-C5 -14°; C2-N4-C5-C6 155°; C10-C11-Si12-C13 -5° | 1.59 |

## CC(=O)N[C@H]1Cc2cnncc2N1

| conformer | shape | relative energy (kcal/mol) |
| --- | --- | --- |
| 1 | C1-C2-N4-C5 177°; C2-N4-C5-C6 -175° | 0.00 |
| 2 | C1-C2-N4-C5 176°; C2-N4-C5-C6 -174° | 0.01 |
| 3 | C1-C2-N4-C5 175°; C2-N4-C5-C6 -173° | 0.11 |
| 4 | C1-C2-N4-C5 -176°; C2-N4-C5-C6 83° | 2.21 |

## CC(=O)N[C@H]1Cc2nc(N)nc(C)c2C1

| conformer | shape | relative energy (kcal/mol) |
| --- | --- | --- |
| 1 | C1-C2-N4-C5 177°; C2-N4-C5-C6 171°; N8-C9-N10-H23 -19° | 0.00 |
| 2 | C1-C2-N4-C5 177°; C2-N4-C5-C6 171°; N8-C9-N10-H23 18° | 0.09 |
| 3 | C1-C2-N4-C5 -177°; C2-N4-C5-C6 78°; N8-C9-N10-H23 163° | 0.50 |
| 4 | C1-C2-N4-C5 -175°; C2-N4-C5-C6 77°; N8-C9-N10-H23 163° | 0.51 |
| 5 | C1-C2-N4-C5 176°; C2-N4-C5-C6 165°; N8-C9-N10-H23 -19° | 0.53 |

## CC(=O)N[C@H]1Cc2nc[nH]c2N1C(=O)Nc1nncs1

| conformer | shape | relative energy (kcal/mol) |
| --- | --- | --- |
| 1 | C1-C2-N4-C5 -178°; C2-N4-C5-C6 152°; C11-N12-C13-O14 11°; N12-C13-N15-C16 -179°; C13-N15-C16-N17 179°; hydrogen bond N15-H···O3 1.82 Å | 0.00 |
| 2 | C1-C2-N4-C5 -180°; C2-N4-C5-C6 153°; C11-N12-C13-O14 10°; N12-C13-N15-C16 -179°; C13-N15-C16-N17 178°; hydrogen bond N15-H···O3 1.81 Å | 0.00 |
| 3 | C1-C2-N4-C5 -168°; C2-N4-C5-C6 90°; C11-N12-C13-O14 14°; N12-C13-N15-C16 -176°; C13-N15-C16-N17 175° | 4.25 |
| 4 | C1-C2-N4-C5 -180°; C2-N4-C5-C6 158°; C11-N12-C13-O14 13°; N12-C13-N15-C16 -178°; C13-N15-C16-N17 -55°; hydrogen bond N15-H···O3 1.78 Å | 6.20 |
| 5 | C1-C2-N4-C5 -27°; C2-N4-C5-C6 -54°; C11-N12-C13-O14 8°; N12-C13-N15-C16 -178°; C13-N15-C16-N17 176° | 7.40 |

## CC(=O)N[C@H]1Cc2ncnnc2C[C@]1(Cl)B(O)O

| conformer | shape | relative energy (kcal/mol) |
| --- | --- | --- |
| 1 | C1-C2-N4-C5 -175°; C2-N4-C5-C6 127°; C13-C14-B16-O17 -93°; C14-B16-O17-H29 -18°; C14-B16-O18-H30 9°; hydrogen bond O17-H···O3 1.85 Å | 0.00 |
| 2 | C1-C2-N4-C5 175°; C2-N4-C5-C6 149°; C13-C14-B16-O17 145°; C14-B16-O17-H29 -7°; C14-B16-O18-H30 -173° | 1.00 |
| 3 | C1-C2-N4-C5 172°; C2-N4-C5-C6 156°; C13-C14-B16-O17 -26°; C14-B16-O17-H29 -171°; C14-B16-O18-H30 177° | 4.23 |
| 4 | C1-C2-N4-C5 -178°; C2-N4-C5-C6 -37°; C13-C14-B16-O17 -157°; C14-B16-O17-H29 -177°; C14-B16-O18-H30 -3° | 4.78 |

## CC(=O)N[C@H]1Cc2nncc(F)c2[C@H](S(C)(=O)=O)N1

| conformer | shape | relative energy (kcal/mol) |
| --- | --- | --- |
| 1 | C1-C2-N4-C5 178°; C2-N4-C5-C6 153°; C13-C14-S15-C16 -70° | 0.00 |
| 2 | C1-C2-N4-C5 -178°; C2-N4-C5-C6 89°; C13-C14-S15-C16 77° | 0.64 |
| 3 | C1-C2-N4-C5 -178°; C2-N4-C5-C6 158°; C13-C14-S15-C16 -167° | 0.65 |
| 4 | C1-C2-N4-C5 -175°; C2-N4-C5-C6 96°; C13-C14-S15-C16 76° | 0.66 |